Effects of one substituent (computed, isolated molecules, 298.15 K, machine-learned potential, ±0.5 kcal/mol)

Bond dissociation enthalpy

substituent	molecule	product	bond dissociation enthalpy (kcal/mol)
4-aminophenyl	Nc1ccc(-c2ccnc(CC(=O)O)n2)cc1	Nc1ccc(-c2[c]cnc(CC(=O)O)n2)cc1 + [H]	113.5
aminomethyl	NCc1ccnc(CC(=O)O)n1	NCc1[c]cnc(CC(=O)O)n1 + [H]	114.4
H	O=C(O)Cc1ncccn1	O=C(O)Cc1nc[c]cn1 + [H]	114.8
2-oxopropyl	CC(=O)Cc1ccnc(CC(=O)O)n1	CC(=O)Cc1[c]cnc(CC(=O)O)n1 + [H]	115.1
cyanomethyl	N#CCc1ccnc(CC(=O)O)n1	N#CCc1[c]cnc(CC(=O)O)n1 + [H]	115.8
bromo	O=C(O)Cc1nccc(Br)n1	O=C(O)Cc1nc[c]c(Br)n1 + [H]	115.9
difluoromethyl	O=C(O)Cc1nccc(C(F)F)n1	O=C(O)Cc1nc[c]c(C(F)F)n1 + [H]	116.1
methoxy	COc1ccnc(CC(=O)O)n1	COc1[c]cnc(CC(=O)O)n1 + [H]	116.8

substituent	molecule	product	bond dissociation enthalpy (kcal/mol)
vinyl	C=CCC(C)P(C)(C)=O	C=C[CH]C(C)P(C)(C)=O + [H]	83.3
methylthio	CSCC(C)P(C)(C)=O	CS[CH]C(C)P(C)(C)=O + [H]	91.3
methoxycarbonyl	COC(=O)CC(C)P(C)(C)=O	COC(=O)[CH]C(C)P(C)(C)=O + [H]	92.2
hydroxy	CC(CO)P(C)(C)=O	CC([CH]O)P(C)(C)=O + [H]	92.2
aminomethyl	CC(CCN)P(C)(C)=O	CC([CH]CN)P(C)(C)=O + [H]	97.2
acetoxy	CC(=O)OCC(C)P(C)(C)=O	CC(=O)O[CH]C(C)P(C)(C)=O + [H]	97.7
H	CC(C)P(C)(C)=O	[CH2]C(C)P(C)(C)=O + [H]	100.7

Proton affinity

substituent	molecule	product	proton affinity (kcal/mol)
cyano	CSN1CC(C#N)CC1=O	CSN1CC(C#N)CC1=[OH+]	207.9
nitro	CSN1CC([N+](=O)[O-])CC1=O	CSN1CC([N+](=O)[O-])CC1=[OH+]	209.0
mercapto	CSN1CC(S)CC1=O	CSN1CC(S)CC1=[OH+]	214.7
vinyl	C=CC1CC(=O)N(SC)C1	C=CC1CC(=[OH+])N(SC)C1	216.9
phenyl	CSN1CC(c2ccccc2)CC1=O	CSN1CC(c2ccccc2)CC1=[OH+]	218.1
cyclopropyl	CSN1CC(C2CC2)CC1=O	CSN1CC(C2CC2)CC1=[OH+]	218.4
aminomethyl	CSN1CC(CN)CC1=O	CSN1CC(CN)CC1=[OH+]	221.6
hydroxymethyl	CSN1CC(CO)CC1=O	CSN1CC(CO)CC1=[OH+]	221.8